A distorted molecule: calculated positions (Å) and forces (eV/Å, ±0.009); atoms in the order of the SMILES, hydrogens last

# C=CC/C=C/C(=C)C#CC

Energy above the relaxed shape: 7.763 eV

atom,x (Å),y (Å),z (Å),Fx (eV/Å),Fy (eV/Å),Fz (eV/Å)
C1,-1.987,1.913,-3.069,-0.312,-1.899,-0.239
C2,-0.956,1.777,-2.194,2.613,3.003,-0.989
C3,-1.038,2.232,-0.657,0.536,-7.976,-2.581
C4,-0.492,0.939,0.111,3.890,-0.264,0.110
C5,0.767,1.030,0.713,-4.145,-7.245,-1.499
C6,1.547,-0.173,1.304,-7.108,-1.996,-4.226
C7,2.434,0.076,2.150,3.878,3.987,2.325
C8,0.969,-1.589,1.154,13.233,31.275,-0.866
C9,0.572,-2.534,1.221,-12.820,-31.212,-1.005
C10,-0.106,-4.052,0.875,-0.219,7.743,-5.441
H11,-1.979,1.665,-4.182,0.498,0.586,1.678
H12,-3.001,1.868,-2.643,0.383,0.476,-0.186
H13,0.245,1.874,-2.678,-3.617,-0.730,1.601
H14,-1.980,2.232,-0.288,-3.161,1.244,0.446
H15,-0.426,3.002,-0.535,2.236,3.320,0.929
H16,-0.756,-0.192,-0.057,-0.337,2.565,-0.010
H17,1.269,1.801,0.988,2.591,5.628,1.066
H18,2.803,1.105,2.317,-0.530,-0.427,-0.186
H19,2.997,-0.586,2.653,1.523,-2.612,1.629
H20,-0.911,-3.704,0.062,0.853,-0.982,2.685
H21,0.551,-4.526,0.243,1.950,-1.723,-0.199
H22,-0.239,-4.106,1.834,-1.933,-2.761,4.959